Computed reaction energies (isolated molecules, 298.15 K, ±3 kJ/mol)

reaction: heat of reaction (kJ/mol); Gibbs energy of reaction (kJ/mol); log10 K
C[Si](C)(C)c1nc(N)nc(SCBr)n1 + chlorine, ClCl -> C[Si](C)(C)c1nc(N)nc(SC(Cl)Br)n1 + hydrogen chloride, Cl: -96.4; -96.3; 16.9
C[Si](C)(C)c1nc(N)nc(SCBr)n1 + ammonia, N -> C[Si](C)(C)c1nc(N)nc(SCN)n1 + hydrogen bromide, Br: 0.6; 0.3; -0.0